Reaction enthalpies from bond strengths, calculated (isolated molecules, 298.15 K, bond dissociation enthalpies in kJ/mol, ±2 kJ/mol)

CCCOC=O + ClCl -> CCCl + O=COCCl: ΔH -74.8 kJ/mol
  broken: C-C in CCCOC=O 374.3, Cl-Cl in ClCl 242.0
  formed: C-Cl in CCCl 354.2, C-Cl in O=COCCl 336.9

CC(=O)OCS(=O)(=O)NCCO + [H][H] -> O + CCNS(=O)(=O)COC(C)=O: ΔH -89.1 kJ/mol
  broken: O-C in CC(=O)OCS(=O)(=O)NCCO 400.3, H-H in [H][H] 435.4
  formed: O-H in O 496.4, C-H in CCNS(=O)(=O)COC(C)=O 428.4

COCN(C)C(=O)C[N+](=O)[O-] + CCl -> C[N+](=O)[O-] + COCN(C)C(=O)CCl: ΔH -6.8 kJ/mol
  broken: N-C in COCN(C)C(=O)C[N+](=O)[O-] 223.7, C-Cl in CCl 349.7
  formed: N-C in C[N+](=O)[O-] 253.2, C-Cl in COCN(C)C(=O)CCl 327.0